Enthalpies of homolysis (calculated, isolated molecules, 298.15 K, some bonds left out, from a machine-learned potential, ±2 kJ/mol)

N#CC=Cc1ccc(Cl)cc1

{"bond": "C-Cl", "radicals_formed": "N#CC=Cc1cc[c]cc1 + [Cl]", "enthalpy_of_homolysis_kj_per_mol": 405}
{"bond": "C-H", "radicals_formed": "N#CC=[C]c1ccc(Cl)cc1 + [H]", "enthalpy_of_homolysis_kj_per_mol": 444}
{"bond": "C-H", "radicals_formed": "N#C[C]=Cc1ccc(Cl)cc1 + [H]", "enthalpy_of_homolysis_kj_per_mol": 445}
{"bond": "C-H", "radicals_formed": "N#CC=Cc1[c]cc(Cl)cc1 + [H]", "enthalpy_of_homolysis_kj_per_mol": 471}
{"bond": "C-H", "radicals_formed": "N#CC=Cc1c[c]c(Cl)cc1 + [H]", "enthalpy_of_homolysis_kj_per_mol": 480}
{"bond": "C-C", "radicals_formed": "[CH]=CC#N + Clc1cc[c]cc1", "enthalpy_of_homolysis_kj_per_mol": 502}
{"bond": "C-C", "radicals_formed": "[C]#N + [CH]=Cc1ccc(Cl)cc1", "enthalpy_of_homolysis_kj_per_mol": 553}

CC(=O)NCCC(C)S

{"bond": "C-S", "radicals_formed": "C[CH]CCNC(C)=O + [SH]", "enthalpy_of_homolysis_kj_per_mol": 309}
{"bond": "C-C", "radicals_formed": "[CH2]NC(C)=O + [CH2]C(C)S", "enthalpy_of_homolysis_kj_per_mol": 344}
{"bond": "C-C", "radicals_formed": "CC(=O)NCC[CH]S + [CH3]", "enthalpy_of_homolysis_kj_per_mol": 345}
{"bond": "C-C", "radicals_formed": "[CH2]CNC(C)=O + C[CH]S", "enthalpy_of_homolysis_kj_per_mol": 351}
{"bond": "S-H", "radicals_formed": "CC(=O)NCCC(C)[S] + [H]", "enthalpy_of_homolysis_kj_per_mol": 363}
{"bond": "C-C", "radicals_formed": "[CH3] + CC(S)CCN[C]=O", "enthalpy_of_homolysis_kj_per_mol": 369}
{"bond": "C-H", "radicals_formed": "CC(=O)N[CH]CC(C)S + [H]", "enthalpy_of_homolysis_kj_per_mol": 384}
{"bond": "C-H", "radicals_formed": "C[C](S)CCNC(C)=O + [H]", "enthalpy_of_homolysis_kj_per_mol": 385}
{"bond": "C-N", "radicals_formed": "C[C]=O + CC(S)CC[NH]", "enthalpy_of_homolysis_kj_per_mol": 398}
{"bond": "C-N", "radicals_formed": "CC([NH])=O + [CH2]CC(C)S", "enthalpy_of_homolysis_kj_per_mol": 400}
{"bond": "C-H", "radicals_formed": "[CH2]C(=O)NCCC(C)S + [H]", "enthalpy_of_homolysis_kj_per_mol": 407}
{"bond": "C-H", "radicals_formed": "CC(=O)NC[CH]C(C)S + [H]", "enthalpy_of_homolysis_kj_per_mol": 412}
{"bond": "C-H", "radicals_formed": "[CH2]C(S)CCNC(C)=O + [H]", "enthalpy_of_homolysis_kj_per_mol": 420}
{"bond": "N-H", "radicals_formed": "CC(=O)[N]CCC(C)S + [H]", "enthalpy_of_homolysis_kj_per_mol": 443}

CN(C)c1cnc(CO)cn1

{"bond": "C-N", "radicals_formed": "[CH3] + C[N]c1cnc(CO)cn1", "enthalpy_of_homolysis_kj_per_mol": 307}
{"bond": "C-H", "radicals_formed": "CN(C)c1cnc([CH]O)cn1 + [H]", "enthalpy_of_homolysis_kj_per_mol": 332}
{"bond": "C-O", "radicals_formed": "[CH2]c1cnc(N(C)C)cn1 + [OH]", "enthalpy_of_homolysis_kj_per_mol": 343}
{"bond": "C-H", "radicals_formed": "[CH2]N(C)c1cnc(CO)cn1 + [H]", "enthalpy_of_homolysis_kj_per_mol": 380}
{"bond": "C-N", "radicals_formed": "C[N]C + OCc1cn[c]cn1", "enthalpy_of_homolysis_kj_per_mol": 406}
{"bond": "C-C", "radicals_formed": "CN(C)c1cn[c]cn1 + [CH2]O", "enthalpy_of_homolysis_kj_per_mol": 411}
{"bond": "C-H", "radicals_formed": "CN(C)c1[c]nc(CO)cn1 + [H]", "enthalpy_of_homolysis_kj_per_mol": 437}
{"bond": "O-H", "radicals_formed": "CN(C)c1cnc(C[O])cn1 + [H]", "enthalpy_of_homolysis_kj_per_mol": 443}
{"bond": "C-H", "radicals_formed": "CN(C)c1cnc(CO)[c]n1 + [H]", "enthalpy_of_homolysis_kj_per_mol": 445}

CS(=O)(=O)CCc1ccncc1

{"bond": "C-S", "radicals_formed": "[CH3] + O=[S](=O)CCc1ccncc1", "enthalpy_of_homolysis_kj_per_mol": 302}
{"bond": "C-S", "radicals_formed": "C[S](=O)=O + [CH2]Cc1ccncc1", "enthalpy_of_homolysis_kj_per_mol": 305}
{"bond": "C-C", "radicals_formed": "[CH2]S(C)(=O)=O + [CH2]c1ccncc1", "enthalpy_of_homolysis_kj_per_mol": 342}
{"bond": "C-H", "radicals_formed": "CS(=O)(=O)C[CH]c1ccncc1 + [H]", "enthalpy_of_homolysis_kj_per_mol": 370}
{"bond": "C-H", "radicals_formed": "CS(=O)(=O)[CH]Cc1ccncc1 + [H]", "enthalpy_of_homolysis_kj_per_mol": 420}
{"bond": "C-C", "radicals_formed": "[CH2]CS(C)(=O)=O + [c]1ccncc1", "enthalpy_of_homolysis_kj_per_mol": 427}
{"bond": "C-H", "radicals_formed": "[CH2]S(=O)(=O)CCc1ccncc1 + [H]", "enthalpy_of_homolysis_kj_per_mol": 437}
{"bond": "C-H", "radicals_formed": "CS(=O)(=O)CCc1c[c]ncc1 + [H]", "enthalpy_of_homolysis_kj_per_mol": 450}
{"bond": "C-H", "radicals_formed": "CS(=O)(=O)CCc1[c]cncc1 + [H]", "enthalpy_of_homolysis_kj_per_mol": 476}

C#Cc1ncncc1NC(=O)c1c([N+](=O)[O-])nnc2cnoc12

{"bond": "C-N", "radicals_formed": "C#Cc1ncncc1[NH] + O=[C]c1c([N+](=O)[O-])nnc2cnoc12", "enthalpy_of_homolysis_kj_per_mol": 371}
{"bond": "C-C", "radicals_formed": "C#Cc1ncncc1N[C]=O + O=[N+]([O-])c1[c]c2oncc2nn1", "enthalpy_of_homolysis_kj_per_mol": 416}
{"bond": "N-H", "radicals_formed": "C#Cc1ncncc1[N]C(=O)c1c([N+](=O)[O-])nnc2cnoc12 + [H]", "enthalpy_of_homolysis_kj_per_mol": 417}
{"bond": "C-H", "radicals_formed": "C#Cc1ncn[c]c1NC(=O)c1c([N+](=O)[O-])nnc2cnoc12 + [H]", "enthalpy_of_homolysis_kj_per_mol": 453}
{"bond": "C-H", "radicals_formed": "C#Cc1n[c]ncc1NC(=O)c1c([N+](=O)[O-])nnc2cnoc12 + [H]", "enthalpy_of_homolysis_kj_per_mol": 462}
{"bond": "C-N", "radicals_formed": "C#Cc1[c]cncn1 + [NH]C(=O)c1c([N+](=O)[O-])nnc2cnoc12", "enthalpy_of_homolysis_kj_per_mol": 479}
{"bond": "C-H", "radicals_formed": "C#Cc1ncncc1NC(=O)c1c([N+](=O)[O-])nnc2[c]noc12 + [H]", "enthalpy_of_homolysis_kj_per_mol": 497}
{"bond": "C-C", "radicals_formed": "[C]#C + O=C(Nc1[c]ncnc1)c1c([N+](=O)[O-])nnc2cnoc12", "enthalpy_of_homolysis_kj_per_mol": 559}
{"bond": "C-H", "radicals_formed": "[C]#Cc1ncncc1NC(=O)c1c([N+](=O)[O-])nnc2cnoc12 + [H]", "enthalpy_of_homolysis_kj_per_mol": 562}

Cc1cc(Cc2ccccc2)nc(N(C)C)c1

{"bond": "C-N", "radicals_formed": "C[N]c1cc(C)cc(Cc2ccccc2)n1 + [CH3]", "enthalpy_of_homolysis_kj_per_mol": 308}
{"bond": "C-H", "radicals_formed": "Cc1cc([CH]c2ccccc2)nc(N(C)C)c1 + [H]", "enthalpy_of_homolysis_kj_per_mol": 341}
{"bond": "C-C", "radicals_formed": "Cc1c[c]nc(N(C)C)c1 + [CH2]c1ccccc1", "enthalpy_of_homolysis_kj_per_mol": 364}
{"bond": "C-H", "radicals_formed": "[CH2]N(C)c1cc(C)cc(Cc2ccccc2)n1 + [H]", "enthalpy_of_homolysis_kj_per_mol": 378}
{"bond": "C-H", "radicals_formed": "[CH2]c1cc(Cc2ccccc2)nc(N(C)C)c1 + [H]", "enthalpy_of_homolysis_kj_per_mol": 382}
{"bond": "C-C", "radicals_formed": "[CH2]c1cc(C)cc(N(C)C)n1 + [c]1ccccc1", "enthalpy_of_homolysis_kj_per_mol": 385}
{"bond": "C-N", "radicals_formed": "Cc1c[c]nc(Cc2ccccc2)c1 + C[N]C", "enthalpy_of_homolysis_kj_per_mol": 400}
{"bond": "C-C", "radicals_formed": "[CH3] + CN(C)c1c[c]cc(Cc2ccccc2)n1", "enthalpy_of_homolysis_kj_per_mol": 431}
{"bond": "C-H", "radicals_formed": "Cc1[c]c(N(C)C)nc(Cc2ccccc2)c1 + [H]", "enthalpy_of_homolysis_kj_per_mol": 467}
{"bond": "C-H", "radicals_formed": "Cc1cc(Cc2c[c]ccc2)nc(N(C)C)c1 + [H]", "enthalpy_of_homolysis_kj_per_mol": 470}
{"bond": "C-H", "radicals_formed": "Cc1cc(Cc2[c]cccc2)nc(N(C)C)c1 + [H]", "enthalpy_of_homolysis_kj_per_mol": 470}
{"bond": "C-H", "radicals_formed": "Cc1cc(Cc2cc[c]cc2)nc(N(C)C)c1 + [H]", "enthalpy_of_homolysis_kj_per_mol": 472}
{"bond": "C-H", "radicals_formed": "Cc1[c]c(Cc2ccccc2)nc(N(C)C)c1 + [H]", "enthalpy_of_homolysis_kj_per_mol": 477}

COC(=O)C(C)CCC=O

{"bond": "C-C", "radicals_formed": "C[CH]C(=O)OC + [CH2]CC=O", "enthalpy_of_homolysis_kj_per_mol": 343}
{"bond": "C-C", "radicals_formed": "COC(=O)[CH]CCC=O + [CH3]", "enthalpy_of_homolysis_kj_per_mol": 346}
{"bond": "C-C", "radicals_formed": "[CH2]C(C)C(=O)OC + [CH2]C=O", "enthalpy_of_homolysis_kj_per_mol": 349}
{"bond": "C-C", "radicals_formed": "[CH2]CC(C)C(=O)OC + [CH]=O", "enthalpy_of_homolysis_kj_per_mol": 351}
{"bond": "C-O", "radicals_formed": "[CH3] + CC(CCC=O)C([O])=O", "enthalpy_of_homolysis_kj_per_mol": 365}
{"bond": "C-H", "radicals_formed": "COC(=O)C(C)CC[C]=O + [H]", "enthalpy_of_homolysis_kj_per_mol": 372}
{"bond": "C-H", "radicals_formed": "COC(=O)[C](C)CCC=O + [H]", "enthalpy_of_homolysis_kj_per_mol": 376}
{"bond": "C-H", "radicals_formed": "COC(=O)C(C)C[CH]C=O + [H]", "enthalpy_of_homolysis_kj_per_mol": 380}
{"bond": "C-C", "radicals_formed": "CO[C]=O + C[CH]CCC=O", "enthalpy_of_homolysis_kj_per_mol": 386}
{"bond": "C-H", "radicals_formed": "[CH2]OC(=O)C(C)CCC=O + [H]", "enthalpy_of_homolysis_kj_per_mol": 415}
{"bond": "C-H", "radicals_formed": "COC(=O)C(C)[CH]CC=O + [H]", "enthalpy_of_homolysis_kj_per_mol": 416}
{"bond": "C-O", "radicals_formed": "C[O] + CC([C]=O)CCC=O", "enthalpy_of_homolysis_kj_per_mol": 417}
{"bond": "C-H", "radicals_formed": "[CH2]C(CCC=O)C(=O)OC + [H]", "enthalpy_of_homolysis_kj_per_mol": 425}

C#CN1CCC(C=O)CC1

{"bond": "C-C", "radicals_formed": "C#CN1CC[CH]CC1 + [CH]=O", "enthalpy_of_homolysis_kj_per_mol": 346}
{"bond": "C-H", "radicals_formed": "C#CN1CC[C](C=O)CC1 + [H]", "enthalpy_of_homolysis_kj_per_mol": 363}
{"bond": "C-H", "radicals_formed": "C#CN1CCC([C]=O)CC1 + [H]", "enthalpy_of_homolysis_kj_per_mol": 374}
{"bond": "C-H", "radicals_formed": "C#CN1[CH]CC(C=O)CC1 + [H]", "enthalpy_of_homolysis_kj_per_mol": 390}
{"bond": "C-H", "radicals_formed": "C#CN1C[CH]C(C=O)CC1 + [H]", "enthalpy_of_homolysis_kj_per_mol": 424}
{"bond": "C-H", "radicals_formed": "[C]#CN1CCC(C=O)CC1 + [H]", "enthalpy_of_homolysis_kj_per_mol": 476}
{"bond": "C-N", "radicals_formed": "[C]#C + O=CC1CC[N]CC1", "enthalpy_of_homolysis_kj_per_mol": 483}